Conformers (calculated, isolated molecules, atoms numbered as in the SMILES, hydrogens last, ±0.1 kcal/mol):

**F/C=C/[C@H](F)[C@H](CCc1csnn1)c1ccccc1**

conformer	shape	ΔE (kcal/mol)
1	C2-C3-C4-F5 -122°; C3-C4-C6-C7 55°; C4-C6-C7-C8 168°; C6-C7-C8-C9 77°; C7-C8-C9-C10 -115°	0.00
2	C2-C3-C4-F5 -112°; C3-C4-C6-C7 -57°; C4-C6-C7-C8 -178°; C6-C7-C8-C9 -57°; C7-C8-C9-C10 121°	0.04
3	C2-C3-C4-F5 -115°; C3-C4-C6-C7 176°; C4-C6-C7-C8 168°; C6-C7-C8-C9 -68°; C7-C8-C9-C10 -94°	0.14
4	C2-C3-C4-F5 -113°; C3-C4-C6-C7 -59°; C4-C6-C7-C8 179°; C6-C7-C8-C9 82°; C7-C8-C9-C10 -122°	0.34
5	C2-C3-C4-F5 -113°; C3-C4-C6-C7 179°; C4-C6-C7-C8 175°; C6-C7-C8-C9 -176°; C7-C8-C9-C10 -104°	0.53

**F/C=C/[C@H](F)[C@@H](CCc1csnn1)c1ccccc1**

conformer	shape	ΔE (kcal/mol)
1	C2-C3-C4-F5 -117°; C3-C4-C6-C7 172°; C4-C6-C7-C8 177°; C6-C7-C8-C9 56°; C7-C8-C9-C10 -117°	0.00
2	C2-C3-C4-F5 -118°; C3-C4-C6-C7 -71°; C4-C6-C7-C8 -176°; C6-C7-C8-C9 56°; C7-C8-C9-C10 -111°	0.06
3	C2-C3-C4-F5 -113°; C3-C4-C6-C7 176°; C4-C6-C7-C8 -170°; C6-C7-C8-C9 68°; C7-C8-C9-C10 90°	0.23
4	C2-C3-C4-F5 -114°; C3-C4-C6-C7 175°; C4-C6-C7-C8 -175°; C6-C7-C8-C9 -179°; C7-C8-C9-C10 -109°	0.77
5	C2-C3-C4-F5 11°; C3-C4-C6-C7 -65°; C4-C6-C7-C8 -177°; C6-C7-C8-C9 56°; C7-C8-C9-C10 -112°	0.88

**F/C=C\c1ccsc1**

conformer	shape	ΔE (kcal/mol)
1	C2-C3-C4-C5 1°	0.00
2	C2-C3-C4-C5 -180°	0.10

**FCC1(S)CCC1**

conformer	shape	ΔE (kcal/mol)
1	F1-C2-C3-S4 178°; C2-C3-S4-H10 70°	0.00
2	F1-C2-C3-S4 64°; C2-C3-S4-H10 -61°	0.90
3	F1-C2-C3-S4 -180°; C2-C3-S4-H10 -178°	1.80
4	F1-C2-C3-S4 -62°; C2-C3-S4-H10 -70°	2.40

**FC[C@H]1CCCO[C@H](/C=N/[C@H]2CCCN2)[C@@H]1C(F)F**

conformer	shape	ΔE (kcal/mol)
1	F1-C2-C3-C4 50°; O7-C8-C9-N10 172°; C9-N10-C11-C12 128°; C8-C16-C17-F18 174°	0.00
2	F1-C2-C3-C4 51°; O7-C8-C9-N10 173°; C9-N10-C11-C12 131°; C8-C16-C17-F18 57°	0.03
3	F1-C2-C3-C4 65°; O7-C8-C9-N10 -125°; C9-N10-C11-C12 -114°; C8-C16-C17-F18 47°	0.38
4	F1-C2-C3-C4 -61°; O7-C8-C9-N10 -143°; C9-N10-C11-C12 122°; C8-C16-C17-F18 -77°	2.29
5	F1-C2-C3-C4 64°; O7-C8-C9-N10 -133°; C9-N10-C11-C12 114°; C8-C16-C17-F18 45°	2.85

**FC[C@H]1CCCO[C@H](/C=N/[C@@H]2CCCN2)[C@@H]1C(F)F**

conformer	shape	ΔE (kcal/mol)
1	F1-C2-C3-C4 166°; O7-C8-C9-N10 157°; C9-N10-C11-C12 -117°; C8-C16-C17-F18 60°	0.00
2	F1-C2-C3-C4 50°; O7-C8-C9-N10 -144°; C9-N10-C11-C12 -123°; C8-C16-C17-F18 160°	0.30
3	F1-C2-C3-C4 -63°; O7-C8-C9-N10 120°; C9-N10-C11-C12 -113°; C8-C16-C17-F18 -68°	1.72
4	F1-C2-C3-C4 64°; O7-C8-C9-N10 -123°; C9-N10-C11-C12 -118°; C8-C16-C17-F18 161°	1.84
5	F1-C2-C3-C4 64°; O7-C8-C9-N10 -121°; C9-N10-C11-C12 -120°; C8-C16-C17-F18 161°	1.86